# Bond strengths of FC(F)(F)OC=CC1CC1, computed (gas phase, 298.15 K, machine-learned potential, ±2 kJ/mol)

| bond | radicals formed | bond dissociation enthalpy (kJ/mol) |
| --- | --- | --- |
| C-F | [F] (fluorine atom) + F[C](F)OC=CC1CC1 | 537 |
| C-O | F[C](F)F + [O]C=CC1CC1 | 310 |
| C-O | [O]C(F)(F)F + [CH]=CC1CC1 | 455 |
| C-C | [CH]=COC(F)(F)F + [CH]1CC1 | 473 |
| C-H | FC(F)(F)O[C]=CC1CC1 + [H] (hydrogen atom) | 469 |
| C-H | FC(F)(F)OC=[C]C1CC1 + [H] (hydrogen atom) | 457 |
| C-H | FC(F)(F)OC=C[C]1CC1 + [H] (hydrogen atom) | 395 |
| C-H | FC(F)(F)OC=CC1[CH]C1 + [H] (hydrogen atom) | 452 |